**Geometry (calculated, gas phase, Å, at the energy minimum)**

29
C12H14O3
H -0.8120 0.6927 -1.3591
C -1.2939 1.6077 -1.0401
C -0.1198 0.5397 1.7088
O 1.7940 -2.2274 0.4566
H -2.1903 0.7024 2.1020
H -3.0468 4.8459 0.1164
H 1.8343 -0.2123 1.8011
H 1.6004 -2.9862 -1.4566
C -2.5529 3.9418 -0.2108
C -1.7541 1.7103 0.2739
H 3.2410 -4.3680 0.7177
C 3.1001 -4.0287 -0.3121
H 0.9461 -4.0128 -0.1669
H -2.7477 2.9709 1.6946
C 0.8494 -0.3199 1.3705
H 4.1280 -2.4019 -0.1788
C -2.0930 3.8320 -1.5170
C -2.3818 2.8850 0.6792
H -1.7971 -0.3757 0.7542
H 0.1528 1.3350 2.3946
H -2.2268 4.6499 -2.2106
H -1.1089 2.5671 -2.9465
O -0.2533 -1.6825 -0.2811
C 0.6922 -1.4485 0.4328
C 1.7638 -3.3477 -0.4431
C -1.4639 2.6606 -1.9296
O 4.1635 -3.1927 -0.7215
C -1.5419 0.5631 1.2355
H 3.1188 -4.8998 -0.9640

Structure: O=C(/C=C\Cc1ccccc1)OCCO

29
C12H11F3O3
C -0.7927 0.7420 1.8493
C 2.5350 -2.2221 -1.9074
C -1.6769 -0.0370 -1.1404
O 1.4458 -1.4146 -2.2719
F 5.1506 -1.6133 -2.6278
H 0.0537 0.1210 1.5863
O 0.5750 -1.7765 -0.2230
C -0.5376 -0.3189 -1.7856
H -3.1992 -0.8465 0.0816
C -2.9776 2.3222 2.5237
H -3.8311 2.9321 2.7842
O 3.4860 -1.4870 -1.1566
H 0.3006 1.9189 3.2665
C -3.1124 1.3093 1.5792
H -0.3252 0.1488 -2.7356
C -1.7487 2.5461 3.1320
C 0.5016 -1.2384 -1.2969
H -1.6415 3.3314 3.8666
H 2.9713 -2.5821 -2.8329
H -4.0727 1.1335 1.1112
H -2.3339 0.6859 -1.6119
C -2.1499 -0.5648 0.1800
H 2.2165 -3.0268 -1.2566
F 3.8435 0.0821 -2.7027
C -2.0243 0.5113 1.2347
C 4.3961 -0.8043 -1.8752
C -0.6569 1.7520 2.7935
H -1.5783 -1.4405 0.4700
F 5.1832 -0.1640 -1.0342

Structure: O=C(/C=C\Cc1ccccc1)OCOC(F)(F)F

15
C5H6Cl2O2
C 2.0189 0.0069 -2.3028
H -0.2724 -1.0274 1.8439
O -0.7226 -0.5892 -0.1339
Cl 2.4296 -0.0179 -3.9633
H -1.9662 -1.2143 1.3243
H 2.8167 0.2992 -1.6370
H -0.4786 1.4294 1.6964
C -1.3724 0.8156 1.7189
H -2.1573 1.2675 1.1202
C 0.8063 -0.3107 -1.8551
O 1.3636 0.0411 0.4416
C -1.0779 -0.5941 1.2568
C 0.5548 -0.2566 -0.4013
H 0.0021 -0.6030 -2.5119
Cl -1.9446 0.7534 3.4032

Structure: O=C(/C=C/Cl)OCCCl

16
C5H4ClF3O3
C -3.1432 1.3309 0.5204
H 1.7352 1.2681 -0.2674
F 3.0040 -2.4829 -1.4650
F 1.2449 -2.4776 -0.2201
C -0.7882 0.8597 0.2987
H -2.3961 -0.0219 -0.9286
H -2.9242 2.0107 1.3301
O -0.4032 1.5908 1.1776
H 1.5573 -0.0217 0.9560
O 2.1493 -0.5731 -0.9506
C 2.3707 -1.8309 -0.5133
O 0.0438 0.1027 -0.4442
C 1.4124 0.2489 -0.0872
F 3.1247 -1.8472 0.5889
Cl -4.7998 1.1837 0.1239
C -2.1875 0.6600 -0.1191

Structure: O=C(/C=C/Cl)OCOC(F)(F)F

16
C5H4ClF3O3
C -1.4426 -2.4879 -0.6224
F 1.9538 1.8240 2.2658
Cl -0.5616 -2.7821 0.8113
C 1.2288 0.8558 -0.2390
H 2.1440 0.5375 0.2487
C -1.3506 -1.4368 -1.4425
C -0.4974 -0.2396 -1.3634
O 0.5540 1.8277 0.5363
H -2.0155 -1.4242 -2.2939
H 1.4078 1.3243 -1.1985
F 0.2525 0.5235 2.3226
H -2.1513 -3.2726 -0.8396
O -0.6208 0.6960 -2.1090
C 0.6816 1.7009 1.8719
F -0.0256 2.6563 2.4397
O 0.4429 -0.3028 -0.3880

Structure: O=C(/C=C\Cl)OCOC(F)(F)F

23
C10H9ClO3
C -3.0030 2.1809 -0.4621
H -2.6749 1.0856 -2.2751
C -2.4488 2.5715 0.7548
C -0.4095 1.4269 0.2030
H -0.3987 0.3842 -1.6845
O 0.8599 1.1155 0.6265
C 1.4730 -3.0522 -0.0392
O 2.6479 -1.4045 1.2282
C 1.7354 0.5703 -0.3010
O 1.4295 -0.7947 -0.5771
C -1.1569 2.1981 1.0894
C -2.2521 1.4060 -1.3334
C 1.9300 -1.6924 0.3082
H -0.7071 2.4950 2.0255
C -0.9536 1.0164 -1.0089
H 2.4871 -3.9285 1.5945
Cl 1.3881 -5.6865 0.4271
H -4.0094 2.4735 -0.7230
H 2.7251 0.6394 0.1350
H 0.8380 -3.1843 -0.9014
H 1.6686 1.0761 -1.2616
C 1.8557 -4.0686 0.7303
H -3.0240 3.1722 1.4447

Structure: O=C(/C=C/Cl)OCOc1ccccc1